# Bonds broken and formed, calculated (isolated molecules, 298.15 K, bond dissociation enthalpies in kJ/mol, ±2 kJ/mol)

N#CCCC(CN)N=O + F (hydrogen fluoride) → NCC(CCF)N=O + C#N (hydrogen cyanide)
Broken: C-C in N#CCCC(CN)N=O 505, F-H in F (hydrogen fluoride) 570
Formed: C-F in NCC(CCF)N=O 470, C-H in C#N (hydrogen cyanide) 528
ΔH = 1075 - 998 = 77 kJ/mol